Computed vibrations (gas phase, harmonic):

**NN[C@@H]1CCS[C@@H]2S[C@H]3C[C@H](C(F)(F)F)C[C@]231, C10H15F3N2S2**

Vibrational wavenumbers, cm⁻¹: 54, 62, 74, 107, 136, 148, 170, 196, 215, 249, 255, 284, 289, 297, 347, 364, 378, 429, 445, 471, 508, 524, 547, 578, 610, 622, 658, 661, 717, 730, 784, 821, 843, 853, 860, 908, 925, 950, 970, 996, 1011, 1017, 1046, 1060, 1079, 1091, 1129, 1157, 1178, 1185, 1196, 1201, 1206, 1219, 1231, 1256, 1278, 1294, 1304, 1315, 1319, 1323, 1332, 1342, 1364, 1384, 1405, 1425, 1440, 1473, 1488, 1503, 1504, 1511, 1673, 2987, 3023, 3038, 3048, 3080, 3082, 3092, 3092, 3114, 3121, 3152, 3164, 3443, 3465, 3570
Zero-point energy: 6.971 eV
Entropy at 298.15 K (vibrations below 60 cm^-1 counted as 60): 524.5 J/(mol K)
Rotational constants (GHz): 0.546, 0.282, 0.260

**CC(=O)C[SiH2]C[Si](C)(C)C, C7H18OSi2**

Vibrational wavenumbers, cm⁻¹: 25, 35, 48, 104, 114, 129, 135, 156, 171, 178, 187, 212, 216, 236, 240, 286, 383, 482, 513, 554, 575, 613, 642, 679, 695, 696, 709, 717, 749, 787, 791, 818, 833, 863, 868, 876, 913, 964, 980, 1026, 1034, 1087, 1131, 1162, 1269, 1288, 1288, 1295, 1395, 1397, 1449, 1459, 1461, 1466, 1472, 1472, 1474, 1482, 1487, 1752, 2218, 2230, 3019, 3022, 3025, 3026, 3040, 3060, 3075, 3102, 3107, 3109, 3110, 3111, 3111, 3114, 3130, 3163
Zero-point energy: 6.279 eV
Entropy at 298.15 K (vibrations below 60 cm^-1 counted as 60): 524.1 J/(mol K)
Rotational constants (GHz): 1.566, 0.530, 0.474

**C=C(C)CC(=S)CCO, C7H12OS**

Vibrational wavenumbers, cm⁻¹: 25, 54, 78, 141, 166, 178, 230, 305, 328, 392, 436, 447, 451, 523, 596, 694, 775, 834, 873, 921, 923, 961, 990, 1033, 1049, 1072, 1092, 1137, 1163, 1212, 1245, 1285, 1309, 1344, 1357, 1385, 1418, 1444, 1451, 1470, 1478, 1488, 1500, 1523, 1701, 3009, 3033, 3039, 3051, 3093, 3099, 3106, 3110, 3132, 3142, 3231, 3721
Zero-point energy: 4.850 eV
Entropy at 298.15 K (vibrations below 60 cm^-1 counted as 60): 427.7 J/(mol K)
Rotational constants (GHz): 1.719, 0.993, 0.810

**CN(/C=C/F)CCCl, C5H9ClFN**

Vibrational wavenumbers, cm⁻¹: 36, 99, 134, 183, 203, 264, 292, 351, 382, 466, 516, 556, 688, 756, 830, 922, 934, 971, 1052, 1116, 1134, 1156, 1191, 1243, 1262, 1323, 1332, 1366, 1394, 1415, 1460, 1479, 1480, 1491, 1526, 1725, 3000, 3026, 3074, 3082, 3101, 3138, 3148, 3178, 3248
Zero-point energy: 3.764 eV
Entropy at 298.15 K (vibrations below 60 cm^-1 counted as 60): 394.8 J/(mol K)
Rotational constants (GHz): 2.871, 0.785, 0.763